**Calculated effects of one substituent (gas phase, 298.15 K, ±1.8 kJ/mol)**

Bond dissociation enthalpy:

substituent: molecule, product, bond dissociation enthalpy (kJ/mol)
dimethylamino: COc1nc(N(C)C)co1, COc1nc(N(C)C)[c]o1 + [H], 463
hydroxy: COc1nc(O)co1, COc1nc(O)[c]o1 + [H], 495
acetamido: COc1nc(NC(C)=O)co1, COc1nc(NC(C)=O)[c]o1 + [H], 507
methylthio: COc1nc(SC)co1, COc1nc(SC)[c]o1 + [H], 508
tert-butyl: COc1nc(C(C)(C)C)co1, COc1nc(C(C)(C)C)[c]o1 + [H], 509
isopropyl: COc1nc(C(C)C)co1, COc1nc(C(C)C)[c]o1 + [H], 509
vinyl: C=Cc1coc(OC)n1, C=Cc1[c]oc(OC)n1 + [H], 510
ethyl: CCc1coc(OC)n1, CCc1[c]oc(OC)n1 + [H], 510
methyl: COc1nc(C)co1, COc1nc(C)[c]o1 + [H], 510
H: COc1ncco1, COc1nc[c]o1 + [H], 510
aminomethyl: COc1nc(CN)co1, COc1nc(CN)[c]o1 + [H], 510
hydroxymethyl: COc1nc(CO)co1, COc1nc(CO)[c]o1 + [H], 512
ethynyl: C#Cc1coc(OC)n1, C#Cc1[c]oc(OC)n1 + [H], 513
methoxycarbonyl: COC(=O)c1coc(OC)n1, COC(=O)c1[c]oc(OC)n1 + [H], 514
formyl: COc1nc(C=O)co1, COc1nc(C=O)[c]o1 + [H], 514
acetyl: COc1nc(C(C)=O)co1, COc1nc(C(C)=O)[c]o1 + [H], 514
carboxy: COc1nc(C(=O)O)co1, COc1nc(C(=O)O)[c]o1 + [H], 516
trifluoromethyl: COc1nc(C(F)(F)F)co1, COc1nc(C(F)(F)F)[c]o1 + [H], 516
carbamoyl: COc1nc(C(N)=O)co1, COc1nc(C(N)=O)[c]o1 + [H], 517
fluoro: COc1nc(F)co1, COc1nc(F)[c]o1 + [H], 520

Deprotonation enthalpy:

substituent: molecule, product, deprotonation enthalpy (kJ/mol)
4-nitrophenyl: N#CC(=O)Cc1ccc([N+](=O)[O-])cc1, N#CC(=O)[CH-]c1ccc([N+](=O)[O-])cc1, 1314
formyl: N#CC(=O)CC=O, N#CC(=O)[CH-]C=O, 1323
acetyl: CC(=O)CC(=O)C#N, CC(=O)[CH-]C(=O)C#N, 1336
trifluoromethoxy: N#CC(=O)COC(F)(F)F, N#CC(=O)[CH-]OC(F)(F)F, 1377
chloro: N#CC(=O)CCl, N#CC(=O)[CH-]Cl, 1386
carboxymethyl: N#CC(=O)CCC(=O)O, N#CC(=O)[CH-]CC(=O)O, 1416
H: CC(=O)C#N, [CH2-]C(=O)C#N, 1439